Bonds broken and formed (computed, isolated molecules, 298.15 K, bond dissociation enthalpies in kJ/mol, ±3 kJ/mol)

COCNC(=O)c1cccc(OC)c1 + hydrogen peroxide, OO → COCNC(=O)O + COc1cccc(O)c1
Broken: C-C in COCNC(=O)c1cccc(OC)c1 424.4, O-O in hydrogen peroxide, OO 209.5
Formed: C-O in COCNC(=O)O 458.1, C-O in COc1cccc(O)c1 466.5
ΔH = 633.9 - 924.6 = -290.7 kJ/mol